Tautomers, computed (gas phase, 298.15 K, from a machine-learned potential, ±0.5 kcal/mol):

| tautomer A | tautomer B | ΔH (A to B) (kcal/mol) | ΔG (A to B) (kcal/mol) |
| --- | --- | --- | --- |
| CSCN=C(O)OCN | CSCNC(=O)OCN | -20.1 | -20.7 |
| CSCN=C(O)OCN(C)C | CSCNC(=O)OCN(C)C | -18.7 | -19.0 |
| CSCN=C(O)OCS | CSCNC(=O)OCS | -18.8 | -19.0 |
| CSCNC(=O)OC=[N+]([O-])O | CSCNC(=O)OC[N+](=O)[O-] | -18.6 | -18.1 |
| CSCN=C(O)OC=[N+]([O-])O | CSCNC(=O)OC[N+](=O)[O-] | -36.7 | -36.4 |
| CSCN=C(O)OC[N+](=O)[O-] | CSCNC(=O)OC[N+](=O)[O-] | -18.0 | -18.6 |
| CSCOC(O)=NCC(=O)O | CSCOC(=O)NCC(=O)O | -19.0 | -19.0 |
| CSCOC(=O)NC=C(O)O | CSCOC(=O)NCC(=O)O | -21.0 | -21.5 |
| CSCOC(O)=NC=C(O)O | CSCOC(=O)NCC(=O)O | -37.7 | -37.6 |
| CSCOC(O)=NCC(C)(C)C | CSCOC(=O)NCC(C)(C)C | -20.6 | -20.4 |